Bond lengths and angles (calculated, isolated molecules, atoms numbered as in the SMILES, hydrogens last)

C=C[C@@H]1CO[C@@H](C(C)=O)C1

bond	length (Å)
C1=C2	1.332
C2-C3	1.491
C3-C4	1.526
C4-O5	1.428
O5-C6	1.426
C6-C7	1.529
C7-C8	1.502
C7=O9	1.211
C6-C10	1.522
C10-C3	1.531

angle	value (degrees)
C1-C2-C3	124.6
C2-C3-C4	113.6
C2-C3-C10	114.4
C4-C3-C10	100.4
C3-C4-O5	106.3
C4-O5-C6	109.5
O5-C6-C7	110.7
O5-C6-C10	106.5
C7-C6-C10	112.5
C6-C7-C8	117.3
C6-C7-O9	120.0
C8-C7-O9	122.7
C6-C10-C3	101.8

C=C[C@@H]1CO[C@@H](C(C)C)C1

bond	length (Å)
C1=C2	1.332
C2-C3	1.491
C3-C4	1.525
C4-O5	1.415
O5-C6	1.433
C6-C7	1.525
C7-C8	1.524
C7-C9	1.524
C6-C10	1.539
C10-C3	1.534

angle	value (degrees)
C1-C2-C3	124.6
C2-C3-C4	114.1
C2-C3-C10	114.2
C4-C3-C10	100.1
C3-C4-O5	105.1
C4-O5-C6	108.5
O5-C6-C7	109.0
O5-C6-C10	106.1
C7-C6-C10	115.2
C6-C7-C8	112.4
C6-C7-C9	110.3
C8-C7-C9	110.5
C6-C10-C3	104.3